Geometry, calculated (isolated molecules, Å, at the energy minimum)

**C#CCC[S@](C)=O, C5H8OS**

15
C#CCC[S@](C)=O C5H8OS
H 1.6849 0.6036 2.2933
H 0.5203 0.1714 3.5725
C -0.3268 -0.0667 -2.4681
H 1.0391 0.7468 -0.2135
H -1.1997 1.3359 -1.1810
S -0.5766 0.5414 1.5243
O -1.6756 -0.4283 1.7472
C 0.1472 -0.3709 -3.5333
H 0.9814 -1.0498 2.3567
C -0.8677 0.2964 -1.1617
H -1.7396 -0.3174 -0.9349
C 0.1710 0.1049 -0.0601
C 0.8059 0.0091 2.5366
H 0.4874 -0.9369 0.0001
H 0.5488 -0.6394 -4.4781

Rotational constants (GHz): 5.931, 1.007, 0.917

**N#CCCC(=S)CF, C5H6FNS**

14
N#CCCC(=S)CF C5H6FNS
C -0.8477 0.4555 -0.5309
C -0.8074 -0.2288 0.8057
H -0.9884 1.5258 -0.3719
N 1.0594 -2.2553 -1.6130
H -1.6929 0.0680 -1.0932
H 0.3426 0.7352 -2.3096
H 0.0027 0.0987 2.7649
C 0.4549 0.2768 -1.3286
H 1.1599 -0.5278 1.5689
F 0.7634 1.4429 1.4661
S -1.8484 -1.3832 1.2480
H 1.2827 0.7737 -0.8260
C 0.7989 -1.1339 -1.5080
C 0.3203 0.1525 1.7276

Rotational constants (GHz): 1.832, 1.421, 0.995

**Cc1ccnnc1CCCC1(C(=O)Oc2ncccn2)CCCC1, C18H22N4O2**

46
Cc1ccnnc1CCCC1(C(=O)Oc2ncccn2)CCCC1 C18H22N4O2
C 2.4918 0.5306 -0.6195
N -0.3253 3.9389 0.2958
C -1.6921 3.2464 -1.5423
C -1.0820 -0.0827 1.5792
H 1.1004 -2.8757 -1.3892
H 0.1097 -5.1561 1.6192
C -0.7365 4.0719 -0.9604
C -0.9850 -0.9417 0.3234
C 0.1368 -1.9954 0.3681
C -2.1449 1.0176 1.4755
H 0.2321 -5.0837 -1.0505
H -3.1022 0.5885 1.1761
C -0.0081 -2.9666 1.5545
C 0.4357 -4.3185 1.0048
C -3.2824 1.3124 -1.3333
C -0.1712 -4.3138 -0.3947
H -4.1975 1.3784 -0.7450
H 5.3347 1.5920 -1.6577
H -0.1219 0.3958 1.7830
N -0.8287 2.9543 1.0346
H -1.3149 -0.7161 2.4370
H -1.0629 -3.0223 1.8342
H -2.0089 3.4090 -2.5638
C 4.3745 1.6063 -1.1595
H -2.2753 1.4717 2.4568
H -2.9602 0.2725 -1.3177
H -0.6011 -2.5432 -1.6304
H -1.2495 -4.4716 -0.3210
N 3.6567 0.4796 -1.2362
C 0.1265 -2.8991 -0.9020
C 1.4345 -1.2264 0.4654
H 1.5257 -4.3536 0.9392
N 1.9400 1.5379 0.0382
H 4.5226 3.6287 -0.4279
O 2.1480 -1.1170 1.4196
H -1.9263 -1.4785 0.1666
C 3.9284 2.7302 -0.4836
C -1.7299 2.1093 0.5279
O 1.7013 -0.5871 -0.7237
C 2.6742 2.6480 0.1083
H -3.5185 1.5825 -2.3604
H 0.5568 -2.6349 2.4219
H -0.8217 -0.3063 -0.5506
H 2.2242 3.4794 0.6354
C -2.2254 2.2238 -0.7844
H -0.2822 4.8842 -1.5109

Rotational constants (GHz): 0.298, 0.219, 0.149

**C[C@@H]1C[C@H](/C=C\c2cnco2)C1, C10H13NO**

25
C[C@@H]1C[C@H](/C=C\c2cnco2)C1 C10H13NO
C -1.1398 -1.4227 -1.5563
C -1.0535 -2.3634 -2.7356
H -0.4177 0.3067 -2.6695
H -0.9189 0.3870 0.3459
C -0.2432 0.2341 -0.4969
H -0.1658 -2.1461 -3.3313
H 1.3139 1.4852 -1.4031
H -1.9250 -2.2657 -3.3836
C 1.4033 1.7631 0.6530
H 2.2100 2.4774 0.5552
H -0.9932 -3.4020 -2.4091
C 0.9954 1.4870 2.0129
H -1.9778 0.6660 -1.8958
H 1.0115 -1.4191 -1.1910
C 0.8766 1.2089 -0.4498
C -1.0538 0.0986 -1.8062
C 0.3306 0.4984 2.6704
H 1.0881 2.4965 5.0089
O 1.3746 2.4087 2.9611
C 0.0863 -1.2800 -0.6290
C 0.9014 1.9161 4.1236
N 0.2765 0.7928 4.0257
H 0.1291 -1.8760 0.2815
H -2.0247 -1.6416 -0.9558
H -0.0838 -0.4100 2.2748

Rotational constants (GHz): 2.668, 0.415, 0.378

**C[C@@H]1C[C@@H](/C=C\c2cnco2)C1, C10H13NO**

25
C[C@@H]1C[C@@H](/C=C\c2cnco2)C1 C10H13NO
H -0.1339 0.3370 0.6766
C 0.3078 -0.6207 0.4006
H -1.3625 -3.1842 0.8069
H -2.6486 -1.7867 2.4384
C -0.7024 -1.4482 -0.4468
H -0.8334 1.5414 -1.0700
H 3.1536 0.7161 -1.1046
H -0.1789 -2.1572 -1.0873
C 2.1245 0.6780 -0.7726
C 1.3428 1.8551 -1.0814
C -2.4405 -1.4316 1.4290
C 1.1149 3.9207 -1.6560
H 0.0427 -1.2756 2.5526
N -0.1026 3.5079 -1.5611
H -1.4269 -0.8957 -1.0453
C 0.1074 -1.6549 1.5337
H -2.3071 -0.3496 1.4779
O 2.0545 2.9914 -1.3895
H 0.8719 -2.4311 1.4880
H 2.3745 -1.2364 -0.0082
C 0.0249 2.1750 -1.1948
H -3.3164 -1.6311 0.8112
C -1.2085 -2.1072 0.8578
H 1.4647 4.9023 -1.9198
C 1.6777 -0.4149 -0.1354

Rotational constants (GHz): 2.116, 0.472, 0.410

**COC[P@H]c1ccc(C(F)(F)F)cc1, C9H10F3OP**

24
COC[P@H]c1ccc(C(F)(F)F)cc1 C9H10F3OP
H 0.6741 3.2072 -2.1142
F -0.2414 -4.4790 1.6497
C 0.5566 -1.4142 1.2475
O 0.6143 2.5852 -0.1415
C -0.1367 3.6766 0.3497
F -2.2242 -3.6665 1.4674
H 0.9125 -1.4693 2.2660
H -1.2095 3.4775 0.2751
H -0.7222 2.2112 -1.6785
H 2.4490 1.1268 -1.5075
H -0.7271 -1.2402 -2.3890
H 0.1336 3.8100 1.3929
P 1.2171 0.8524 -2.1381
H -1.6672 -2.9118 -0.8311
C -0.9540 -3.3457 1.7377
F -0.9044 -2.9569 3.0164
C -0.9013 -2.2274 -0.4966
C -0.4314 -2.2906 0.8091
H 1.8158 0.2360 0.7241
C -0.3741 -1.2808 -1.3669
C 1.0680 -0.4618 0.3772
C 0.6080 -0.3840 -0.9406
H 0.0920 4.5918 -0.2039
C 0.3523 2.3534 -1.5047

Rotational constants (GHz): 1.255, 0.272, 0.248